**Reaction energies, computed (isolated molecules, 298.15 K, ±0.04 eV)**

reaction: type | heat of reaction (eV)
C=CC(Cc1ccccc1)SC=CP(C)C + Cl -> CP(C)C=CSC(CCCl)Cc1ccccc1: addition of hydrogen chloride to the C=C bond | -0.635
C=CC(Cc1ccccc1)SC=CP(C)C + C=CC=C -> C=CC(Cc1ccccc1)SC1CC=CCC1P(C)C: Diels-Alder reaction with 1,3-butadiene | -1.550
C=CC(Cc1ccccc1)SC=CP(C)C + C=CC=C -> CP(C)C=CSC(Cc1ccccc1)C1CC=CCC1: Diels-Alder reaction with 1,3-butadiene | -1.738
C=CC(Cc1ccccc1)SC=CP(C)C + BrBr -> CP(C)C=CSC(Cc1ccccc1)C(Br)CBr: addition of bromine to the C=C bond | -1.275